Enthalpies of isomers (computed, isolated molecules, 298.15 K)

C9H11ClFN (±2 kJ/mol)

isomer: relative enthalpy (kJ/mol)
N[C@H](Cl)CCc1ccc(F)cc1: 0
Nc1ccc([C@H](Cl)CCF)cc1: 7
N[C@H](CF)Cc1ccc(Cl)cc1: 25
N[C@H](CCF)c1ccc(Cl)cc1: 28
NC[C@H](CCl)c1ccc(F)cc1: 31

C4H6FNO2 (±0.8 kJ/mol)

COC(=O)[C@H]1C[N@]1F: 0
COC(=O)[C@H]1C[N@@]1F: 8

C8H11N (±0.8 kJ/mol)

C#CCC/N=C/C(=C)C: 0
C#CCC/N=C\C(=C)C: 31